Calculated reaction energies (gas phase, 298.15 K, ±0.03 eV)

reaction: ΔH (eV); Gibbs energy of reaction (eV)
- COc1ccnc(CO)c1 + chlorine (ClCl) → COc1ccnc(C(O)Cl)c1 + hydrogen chloride (Cl): -1.462; -1.421
- COc1ccnc(CO)c1 + nitric acid (O[N+](=O)[O-]) → COc1cc(CO)ncc1[N+](=O)[O-] + water (O): -0.980; -0.929
- COc1ccnc(Cc2ccccc2)c1 + nitric acid (O[N+](=O)[O-]) → COc1ccnc(Cc2ccccc2[N+](=O)[O-])c1 + water (O): -1.275; -1.190
- COc1ccnc(Cc2ccccc2)c1 + nitric acid (O[N+](=O)[O-]) → COc1cc(Cc2ccccc2)ncc1[N+](=O)[O-] + water (O): -1.027; -0.961
- COc1ccnc(F)c1 + chlorine (ClCl) → Fc1cc(OCCl)ccn1 + hydrogen chloride (Cl): -1.249; -1.225
- COc1ccnc(F)c1 + chlorine (ClCl) → COc1cc(F)ncc1Cl + hydrogen chloride (Cl): -1.130; -1.108